Tautomers (calculated, gas phase, 298.15 K, ±2 kJ/mol)

{"tautomer_a": "C=C(O)OC(CN(C)C)c1ccc(C#N)cc1", "tautomer_b": "CC(=O)OC(CN(C)C)c1ccc(C#N)cc1", "delta_h_a_to_b_kj_per_mol": -113.2, "delta_g_a_to_b_kj_per_mol": -114.5, "b_at_equilibrium": ">99"}
{"tautomer_a": "C=C(O)OC(CO)OC(F)(F)F", "tautomer_b": "CC(=O)OC(CO)OC(F)(F)F", "delta_h_a_to_b_kj_per_mol": -111.6, "delta_g_a_to_b_kj_per_mol": -113.1, "b_at_equilibrium": ">99"}
{"tautomer_a": "C=C(O)OC(CO)c1ccco1", "tautomer_b": "CC(=O)OC(CO)c1ccco1", "delta_h_a_to_b_kj_per_mol": -114.5, "delta_g_a_to_b_kj_per_mol": -116.5, "b_at_equilibrium": ">99"}
{"tautomer_a": "C=C(O)OC(COC(F)(F)F)S(C)=O", "tautomer_b": "CC(=O)OC(COC(F)(F)F)S(C)=O", "delta_h_a_to_b_kj_per_mol": -96.3, "delta_g_a_to_b_kj_per_mol": -102.2, "b_at_equilibrium": ">99"}